Enthalpies of isomers, calculated (gas phase, 298.15 K)

C5H7FO2 (±0.18 kcal/mol):

isomer: enthalpy above the lowest of these (kcal/mol)
O=CCO/C=C\CF: 2.3
O=CCO/C=C/CF: 0.0

C13H20O (±0.6 kcal/mol):

CC(C)(C)[C@@H]1CC[C@H](c2ccco2)C1: 14.0
C=C[C@@H](OC/C=C\C#CC)C(C)(C)C: 72.5
C=CC/C=C/CO[C@@H](C=C)C1CCC1: 77.2
C=C[C@@H](CC(C)=O)C[C@@H](C=C)C(=C)C: 43.9
CC(C)(C)[C@@H](O)CCc1ccccc1: 0.5
CC(=O)C[C@@H]1C=CCC[C@@H]1C1CCC1: 29.9
C#CC/C=C/CO[C@@H](C=C)C(C)(C)C: 79.7
CC(=O)C[C@H]1C=C[C@@H](C(C)(C)C)C=C1: 19.5
Cc1ccc([C@@H](O)CC(C)(C)C)cc1: 0.0
C=C[C@@H](C[C@H](C=C)C1CCC1)C(C)=O: 50.2
O=C[C@@H]1C[C@H](C2CC2)CC[C@H]1C1CC1: 44.5
C=C[C@H](C[C@H](C=C)C1CCC1)[C@@H]1CO1: 79.7

C14H28N3O2P (±0.3 kcal/mol):

COC[P@@](CC(C)(C)C)[C@H]1NCC[C@H](CO)CN1C#N: 0.2
COC[P@@](CC(C)(C)C)[C@@H]1NCC[C@@H](CO)CN1C#N: 0.9
COC[P@@](CC(C)(C)C)[C@@H]1NCC[C@H](CO)CN1C#N: 0.0
COC[P@@](CC(C)(C)C)[C@H]1NCC[C@@H](CO)CN1C#N: 1.2

C7H12OS2 (±0.2 kcal/mol):

CS[C@@H]1C[C@@H](S)CCC1=O: 0.0
CS[C@@H]1C[C@H](S)CCC1=O: 2.2

C9H9ClFNO (±0.2 kcal/mol):

O/N=C(/CCl)Cc1ccc(F)cc1: 0.0
O/N=C(\CCl)Cc1ccc(F)cc1: 0.8

C15H18N2O2S2 (±0.3 kcal/mol):

C=C(c1cccc(S[C@@H]2C[C@@H]3NCC[C@]3(C)S2)c1)[N+](=O)[O-]: 0.8
C=C(c1cccc(S[C@@H]2C[C@@H]3NCC[C@@]3(C)S2)c1)[N+](=O)[O-]: 9.3
C=C(c1cccc(S[C@@H]2C[C@H]3NCC[C@]3(C)S2)c1)[N+](=O)[O-]: 9.4
C=C(c1cccc(S[C@@H]2C[C@H]3NCC[C@@]3(C)S2)c1)[N+](=O)[O-]: 0.0

C7H11F3 (±0.2 kcal/mol):

CC(C)/C=C/CC(F)(F)F: 0.0
CC(C)/C=C\CC(F)(F)F: 1.2

C5H6O (±0.3 kcal/mol):

C=C[C@@H]1CC1=O: 12.7
O=C=CC1CC1: 0.0